## Computed vibrations (isolated molecules, harmonic)

### N#CC[C@H]1C=CCC[C@@H]1CCl, C9H12ClN

Vibrational wavenumbers, cm⁻¹: 38, 74, 91, 114, 160, 224, 285, 307, 358, 381, 407, 425, 507, 563, 644, 683, 730, 744, 818, 861, 881, 915, 923, 950, 986, 1020, 1049, 1074, 1078, 1109, 1125, 1177, 1205, 1238, 1242, 1266, 1298, 1298, 1323, 1335, 1366, 1382, 1397, 1411, 1433, 1478, 1485, 1501, 1504, 1706, 2295, 2999, 3021, 3032, 3038, 3065, 3068, 3087, 3090, 3108, 3146, 3148, 3176
Zero-point energy: 507.5 kJ/mol
Entropy at 298.15 K (vibrations below 60 cm^-1 counted as 60): 431.2 J/(mol K)
Rotational constants (GHz): 1.092, 0.807, 0.566

### N#CC[C@H]1C=CCC[C@@H]1O, C8H11NO

Vibrational wavenumbers, cm⁻¹: 58, 78, 136, 204, 255, 264, 306, 367, 372, 410, 439, 494, 508, 646, 714, 745, 826, 875, 892, 922, 947, 986, 1012, 1062, 1082, 1095, 1104, 1124, 1185, 1196, 1234, 1256, 1272, 1303, 1339, 1350, 1366, 1379, 1408, 1425, 1456, 1477, 1486, 1501, 1704, 2295, 2993, 3026, 3027, 3036, 3069, 3073, 3086, 3122, 3151, 3176, 3846
Zero-point energy: 467.5 kJ/mol
Entropy at 298.15 K (vibrations below 60 cm^-1 counted as 60): 401.9 J/(mol K)
Rotational constants (GHz): 1.815, 1.140, 0.890

### N#CC[C@H]1C=CCC[C@H]1c1ccc([N+](=O)[O-])cc1, C14H14N2O2

Vibrational wavenumbers, cm⁻¹: 31, 39, 55, 63, 98, 110, 142, 161, 209, 240, 281, 292, 306, 371, 382, 418, 432, 449, 460, 511, 528, 534, 633, 639, 680, 710, 732, 755, 770, 783, 839, 854, 869, 874, 889, 900, 929, 980, 986, 993, 999, 1005, 1034, 1048, 1075, 1089, 1120, 1133, 1137, 1183, 1204, 1210, 1228, 1249, 1257, 1291, 1314, 1338, 1346, 1354, 1363, 1381, 1383, 1386, 1408, 1431, 1450, 1473, 1485, 1508, 1536, 1584, 1648, 1654, 1706, 2294, 3008, 3019, 3022, 3056, 3060, 3076, 3106, 3113, 3148, 3174, 3175, 3205, 3233, 3234
Zero-point energy: 675.0 kJ/mol
Entropy at 298.15 K (vibrations below 60 cm^-1 counted as 60): 526.5 J/(mol K)
Rotational constants (GHz): 0.977, 0.219, 0.207

### N#CC[C@H]1CCC=C[C@H]1C#N, C9H10N2

Vibrational wavenumbers, cm⁻¹: 54, 89, 106, 143, 191, 225, 291, 365, 376, 389, 409, 474, 549, 571, 625, 707, 746, 799, 886, 920, 925, 938, 986, 991, 1015, 1072, 1086, 1104, 1127, 1175, 1218, 1236, 1270, 1305, 1313, 1336, 1362, 1379, 1386, 1408, 1425, 1478, 1484, 1503, 1707, 2284, 2297, 3024, 3032, 3044, 3056, 3061, 3076, 3088, 3110, 3168, 3193
Zero-point energy: 452.1 kJ/mol
Entropy at 298.15 K (vibrations below 60 cm^-1 counted as 60): 415.4 J/(mol K)
Rotational constants (GHz): 1.666, 0.860, 0.726

### N#CC[C@H]1CCC=C[C@@H]1C#N, C9H10N2

Vibrational wavenumbers, cm⁻¹: 57, 82, 110, 137, 196, 229, 300, 372, 374, 392, 401, 450, 551, 576, 638, 690, 743, 835, 863, 888, 918, 935, 990, 1012, 1038, 1055, 1072, 1109, 1125, 1191, 1227, 1248, 1263, 1294, 1315, 1322, 1361, 1383, 1392, 1405, 1428, 1480, 1486, 1501, 1706, 2290, 2296, 3013, 3025, 3034, 3048, 3063, 3076, 3089, 3110, 3170, 3192
Zero-point energy: 451.9 kJ/mol
Entropy at 298.15 K (vibrations below 60 cm^-1 counted as 60): 416.2 J/(mol K)
Rotational constants (GHz): 1.307, 1.054, 0.692

### N#CC[C@H]1CCC=C[C@H]1C(F)(F)F, C9H10F3N

Vibrational wavenumbers, cm⁻¹: 50, 79, 98, 124, 164, 202, 228, 272, 312, 364, 376, 380, 424, 496, 530, 560, 579, 625, 658, 731, 776, 812, 848, 894, 939, 952, 971, 991, 1010, 1020, 1069, 1108, 1119, 1156, 1193, 1202, 1214, 1260, 1265, 1303, 1308, 1334, 1358, 1376, 1385, 1398, 1411, 1439, 1477, 1495, 1504, 1705, 2297, 3023, 3035, 3046, 3072, 3075, 3080, 3104, 3128, 3166, 3188
Zero-point energy: 471.1 kJ/mol
Entropy at 298.15 K (vibrations below 60 cm^-1 counted as 60): 445.8 J/(mol K)
Rotational constants (GHz): 1.179, 0.629, 0.483